**Reaction energies, calculated (gas phase, 298.15 K, ±0.5 kcal/mol)**

reaction: reaction enthalpy (kcal/mol) | ΔG (kcal/mol)
COOC(Br)C(C)Br ⇌ CC=COOC + BrBr: 29.7 | 18.2
CC=CO + CO ⇌ CC=COOC + [H][H]: 69.9 | 73.8
CCCOOC ⇌ CC=COOC + [H][H]: 27.6 | 19.0
COOCC(C)Br ⇌ CC=COOC + Br: 17.0 | 6.4
COOC=CCCl + Cl ⇌ CC=COOC + ClCl: 28.3 | 27.9
CCC(Br)OOC ⇌ CC=COOC + Br: 18.9 | 8.1
COOCC(C)Cl ⇌ CC=COOC + Cl: 15.0 | 4.5
CCC(Cl)OOC ⇌ CC=COOC + Cl: 17.7 | 6.9
C=C1CC(=O)N(C(N)=O)C1 + O ⇌ NC(=O)N1CC(CO)CC1=O: -8.6 | 2.7
NC(=O)N1CC(C(O)Cl)CC1=O + Cl ⇌ NC(=O)N1CC(CO)CC1=O + ClCl: 33.5 | 32.7
NC(=O)N1CC(C=O)CC1=O + [H][H] ⇌ NC(=O)N1CC(CO)CC1=O: -18.6 | -9.9
N + O=C(O)N1CC(CO)CC1=O ⇌ NC(=O)N1CC(CO)CC1=O + O: -2.8 | -3.3
CC1CC(=O)N(C(N)=O)C1 + CO ⇌ NC(=O)N1CC(CO)CC1=O + C: -5.5 | -3.6
NC(=O)N1CC(Cl)(CO)CC1=O + Cl ⇌ NC(=O)N1CC(CO)CC1=O + ClCl: 31.4 | 30.4